**Calculated conformers of C/N=C(/CO)C(N)=O (gas phase, atoms numbered as in the SMILES, hydrogens last, machine-learned potential, ±0.1 kcal/mol)**

conformer: shape | ΔE (kcal/mol)
- 1: N2-C3-C4-O5 -3°; C3-C4-O5-H14 4°; N2-C3-C6-N7 68°; C3-C6-N7-H15 176°; hydrogen bond O5-H···N2 2.01 Å | 0.00
- 2: N2-C3-C4-O5 149°; C3-C4-O5-H14 71°; N2-C3-C6-N7 -53°; C3-C6-N7-H15 -8° | 1.92
- 3: N2-C3-C4-O5 -110°; C3-C4-O5-H14 -50°; N2-C3-C6-N7 -52°; C3-C6-N7-H15 1°; hydrogen bond O5-H···O8 2.03 Å | 2.50